## Calculated tautomeric equilibria (isolated molecules, 298.15 K, ±0.6 kcal/mol)

tautomer A: tautomer B, ΔH (A to B) (kcal/mol), ΔG (A to B) (kcal/mol), B at equilibrium (%)
- NC(C(=O)OCC=O)c1ccccc1: NC(C(=O)OC=CO)c1ccccc1, 6.5, 6.3, <1
- NC(C(=O)OCC=O)c1ccccc1: N=C(c1ccccc1)C(O)OCC=O, 15.2, 15.9, <1
- NC(C(=O)OCC=O)c1ccccc1: NC(=C(O)OCC=O)c1ccccc1, 18.8, 19.4, <1
- NC(C(=O)OCC=O)c1ccccc1: NC(=C(O)OC=CO)c1ccccc1, 27.0, 27.1, <1